# Electron affinities of radicals, calculated (isolated molecules, 298.15 K, from a machine-learned potential, ±0.5 kcal/mol)

radical	anion	electron affinity (kcal/mol)
[NH]Cc1cc(Br)ccn1	[NH-]Cc1cc(Br)ccn1	28.3
NC(=O)c1ccnc(C[O])c1	NC(=O)c1ccnc(C[O-])c1	57.7
[NH]C(=O)c1cc(C(N)=O)ccn1	[NH-]C(=O)c1cc(C(N)=O)ccn1	74.3
[NH]C(=O)c1ccnc(C2CC2)c1	[NH-]C(=O)c1ccnc(C2CC2)c1	76.3
[NH]C(=O)c1ccnc(Cc2ccccc2)c1	[NH-]C(=O)c1ccnc(Cc2ccccc2)c1	77.7
[NH]C(=O)c1ccnc(C(N)=O)c1	[NH-]C(=O)c1ccnc(C(N)=O)c1	79.9
[NH]C(=O)c1ccnc(CO)c1	[NH-]C(=O)c1ccnc(CO)c1	81.1
[NH]C(=O)c1ccnc(C(F)(F)F)c1	[NH-]C(=O)c1ccnc(C(F)(F)F)c1	84.6